## Bonds broken and formed, computed (isolated molecules, 298.15 K, bond dissociation enthalpies in kcal/mol, from a machine-learned potential, ±0.5 kcal/mol)

COC(O)(CF)CCF + OO (hydrogen peroxide) → COC(O)(O)CF + OCCF
Broken: C-C in COC(O)(CF)CCF 89.7, O-O in OO (hydrogen peroxide) 50.1
Formed: C-O in COC(O)(O)CF 102.2, C-O in OCCF 95.5
ΔH = 139.8 - 197.7 = -57.9 kcal/mol